Vibrations of CC(C)[C@@]1(CCO)CCOC[C@@H]1C(F)F, C11H20F2O2, computed (isolated molecules, harmonic):

Frequencies (harmonic, cm-1): 50, 71, 80, 114, 133, 158, 168, 186, 207, 235, 260, 271, 284, 303, 305, 328, 357, 377, 395, 413, 452, 488, 522, 548, 579, 635, 712, 727, 800, 837, 880, 914, 931, 956, 972, 975, 1011, 1018, 1043, 1058, 1062, 1078, 1084, 1113, 1145, 1159, 1163, 1179, 1201, 1204, 1230, 1238, 1258, 1268, 1289, 1325, 1332, 1340, 1352, 1359, 1371, 1383, 1385, 1396, 1404, 1416, 1422, 1433, 1437, 1461, 1487, 1493, 1500, 1508, 1514, 1516, 1523, 1530, 1540, 2991, 3004, 3011, 3028, 3035, 3040, 3045, 3046, 3070, 3083, 3088, 3105, 3105, 3110, 3119, 3122, 3128, 3129, 3140, 3858
Zero-point energy: 193.1 kcal/mol
Entropy at 298.15 K (vibrations below 60 cm^-1 counted as 60): 516.9 J/(mol K)
Rotational constants (GHz): 0.631, 0.491, 0.438